Computed deprotonation enthalpies of O=CCC(=O)Nc1ccccc1 (gas phase, 298.15 K, machine-learned potential, ±2 kJ/mol):

| ion formed | atom | deprotonation enthalpy (kJ/mol) |
| --- | --- | --- |
| O=C[CH-]C(=O)Nc1ccccc1 | C | 1378.9 |
| O=CCC(=O)[N-]c1ccccc1 | N | 1428.6 |